Computed geometry (gas phase, Å, at the energy minimum)

33
C12H16N2O3
C 1.2285 -2.3032 -2.8206
H -0.1962 2.9876 3.9606
C -0.5675 1.3425 2.6222
C -0.5758 1.2331 0.1412
C 0.1840 -2.9347 -0.6600
C 0.3132 -0.5220 -1.2711
H 2.3096 -1.5115 0.3554
H -0.7994 -3.0225 -1.1228
C -0.1113 0.1918 -2.3885
H 2.9138 -2.7294 -0.7686
H 0.0425 -2.6946 0.3930
C 1.0237 -1.8680 -1.3719
O 0.0037 0.3025 2.8842
H -1.0956 1.6109 4.6699
H 3.0120 -1.0133 -1.1849
C 0.0749 0.0136 0.0009
N -0.8449 1.8264 1.3933
H 0.0590 -0.1925 -3.3822
H 1.7350 -3.2682 -2.8374
H 1.8458 -1.5919 -3.3700
H 0.3921 -0.5102 0.8864
H 0.2794 -2.4162 -3.3451
H -1.5077 2.8894 -0.8710
C 2.3972 -1.7711 -0.6986
H -1.3007 2.7269 1.3705
N -2.2409 2.9962 3.6126
H 0.6813 -3.9038 -0.7225
C -0.9994 1.9406 -0.9859
H -1.0884 1.9586 -3.1183
C -0.7628 1.4153 -2.2426
C -0.9698 2.2402 3.7991
O -3.1699 2.7340 4.3506
O -2.2652 3.8434 2.7223

Structure: CC(C)(C)c1cccc(NC(=O)C[N+](=O)[O-])c1